**Calculated conformers of CC(=O)C(=O)CCC(=O)C1CCC1 (gas phase, atoms numbered as in the SMILES, hydrogens last, machine-learned potential, ±0.1 kcal/mol)**

conformer	shape	relative energy (kcal/mol)
1	C1-C2-C4-O5 -25°; C2-C4-C6-C7 -132°; C4-C6-C7-C8 57°; C6-C7-C8-O9 -4°; C7-C8-C10-C11 75°	0.00
2	C1-C2-C4-O5 -24°; C2-C4-C6-C7 -128°; C4-C6-C7-C8 59°; C6-C7-C8-O9 -12°; C7-C8-C10-C11 -176°	0.05
3	C1-C2-C4-O5 -13°; C2-C4-C6-C7 -160°; C4-C6-C7-C8 62°; C6-C7-C8-O9 9°; C7-C8-C10-C11 77°	0.09
4	C1-C2-C4-O5 28°; C2-C4-C6-C7 41°; C4-C6-C7-C8 45°; C6-C7-C8-O9 -20°; C7-C8-C10-C11 174°	0.59
5	C1-C2-C4-O5 27°; C2-C4-C6-C7 41°; C4-C6-C7-C8 45°; C6-C7-C8-O9 -22°; C7-C8-C10-C11 175°	0.85